**Conformers (computed, gas phase, atoms numbered as in the SMILES, hydrogens last, from a machine-learned potential, ±0.1 kcal/mol)**

**CC/C(O)=C/C(=O)COc1ccccc1**

| conformer | shape | energy above the lowest (kcal/mol) |
| --- | --- | --- |
| 1 | C1-C2-C3-O4 65°; C2-C3-O4-H21 -179°; C3-C5-C6-O7 2°; C5-C6-C8-O9 20°; C6-C8-O9-C10 73°; hydrogen bond O4-H···O7 1.66 Å | 0.00 |
| 2 | C1-C2-C3-O4 -67°; C2-C3-O4-H21 179°; C3-C5-C6-O7 -2°; C5-C6-C8-O9 -21°; C6-C8-O9-C10 -72°; hydrogen bond O4-H···O7 1.66 Å | 0.00 |
| 3 | C1-C2-C3-O4 63°; C2-C3-O4-H21 -179°; C3-C5-C6-O7 -1°; C5-C6-C8-O9 -21°; C6-C8-O9-C10 -73°; hydrogen bond O4-H···O7 1.65 Å | 0.10 |
| 4 | C1-C2-C3-O4 62°; C2-C3-O4-H21 -179°; C3-C5-C6-O7 0°; C5-C6-C8-O9 3°; C6-C8-O9-C10 179°; hydrogen bond O4-H···O7 1.64 Å | 0.74 |
| 5 | C1-C2-C3-O4 179°; C2-C3-O4-H21 180°; C3-C5-C6-O7 0°; C5-C6-C8-O9 1°; C6-C8-O9-C10 -180°; hydrogen bond O4-H···O7 1.64 Å | 0.77 |

**CC/C(O)=C/C(=O)CS**

| conformer | shape | energy above the lowest (kcal/mol) |
| --- | --- | --- |
| 1 | C1-C2-C3-O4 65°; C2-C3-O4-H15 -179°; C3-C5-C6-O7 0°; C5-C6-C8-S9 82°; C6-C8-S9-H19 59°; hydrogen bond O4-H···O7 1.66 Å | 0.00 |
| 2 | C1-C2-C3-O4 -64°; C2-C3-O4-H15 179°; C3-C5-C6-O7 0°; C5-C6-C8-S9 83°; C6-C8-S9-H19 60°; hydrogen bond O4-H···O7 1.65 Å | 0.02 |
| 3 | C1-C2-C3-O4 -177°; C2-C3-O4-H15 -180°; C3-C5-C6-O7 1°; C5-C6-C8-S9 86°; C6-C8-S9-H19 59°; hydrogen bond O4-H···O7 1.65 Å | 0.12 |
| 4 | C1-C2-C3-O4 179°; C2-C3-O4-H15 180°; C3-C5-C6-O7 0°; C5-C6-C8-S9 -171°; C6-C8-S9-H19 -14°; hydrogen bond O4-H···O7 1.68 Å | 0.60 |
| 5 | C1-C2-C3-O4 -179°; C2-C3-O4-H15 180°; C3-C5-C6-O7 1°; C5-C6-C8-S9 82°; C6-C8-S9-H19 -68°; hydrogen bond O4-H···O7 1.65 Å | 1.05 |

**CC/C(O)=C\C(=O)CS**

| conformer | shape | energy above the lowest (kcal/mol) |
| --- | --- | --- |
| 1 | C1-C2-C3-O4 -90°; C2-C3-O4-H15 176°; C3-C5-C6-O7 -9°; C5-C6-C8-S9 71°; C6-C8-S9-H19 59° | 0.00 |
| 2 | C1-C2-C3-O4 89°; C2-C3-O4-H15 -177°; C3-C5-C6-O7 6°; C5-C6-C8-S9 70°; C6-C8-S9-H19 59° | 0.17 |
| 3 | C1-C2-C3-O4 91°; C2-C3-O4-H15 -177°; C3-C5-C6-O7 7°; C5-C6-C8-S9 178°; C6-C8-S9-H19 2° | 0.28 |
| 4 | C1-C2-C3-O4 -91°; C2-C3-O4-H15 -4°; C3-C5-C6-O7 -6°; C5-C6-C8-S9 -177°; C6-C8-S9-H19 -4° | 1.07 |

**CC/C(O)=C/C(=O)C[Si](C)(C)C**

| conformer | shape | energy above the lowest (kcal/mol) |
| --- | --- | --- |
| 1 | C1-C2-C3-O4 65°; C2-C3-O4-H18 -179°; C3-C5-C6-O7 0°; C5-C6-C8-Si9 92°; C6-C8-Si9-C10 -180°; hydrogen bond O4-H···O7 1.63 Å | 0.00 |
| 2 | C1-C2-C3-O4 63°; C2-C3-O4-H18 -179°; C3-C5-C6-O7 0°; C5-C6-C8-Si9 93°; C6-C8-Si9-C10 -58°; hydrogen bond O4-H···O7 1.63 Å | 0.01 |
| 3 | C1-C2-C3-O4 64°; C2-C3-O4-H18 -179°; C3-C5-C6-O7 -1°; C5-C6-C8-Si9 -93°; C6-C8-Si9-C10 -64°; hydrogen bond O4-H···O7 1.63 Å | 0.06 |
| 4 | C1-C2-C3-O4 61°; C2-C3-O4-H18 -179°; C3-C5-C6-O7 0°; C5-C6-C8-Si9 -89°; C6-C8-Si9-C10 -174°; hydrogen bond O4-H···O7 1.63 Å | 0.06 |
| 5 | C1-C2-C3-O4 178°; C2-C3-O4-H18 -180°; C3-C5-C6-O7 0°; C5-C6-C8-Si9 88°; C6-C8-Si9-C10 55°; hydrogen bond O4-H···O7 1.63 Å | 0.11 |